Calculated conformers of C=CC/C=C/[C@@H](O)[S@](C)=O (isolated molecules, atoms numbered as in the SMILES, hydrogens last, machine-learned potential, ±0.4 kJ/mol)

conformer,shape,energy above the lowest (kJ/mol)
1,C1-C2-C3-C4 -5°; C2-C3-C4-C5 117°; C4-C5-C6-O7 -2°; C5-C6-O7-H19 162°; C5-C6-S8-C9 -55°; hydrogen bond O7-H···O10 2.02 Å,0.00
2,C1-C2-C3-C4 -115°; C2-C3-C4-C5 12°; C4-C5-C6-O7 -3°; C5-C6-O7-H19 161°; C5-C6-S8-C9 -55°; hydrogen bond O7-H···O10 2.02 Å,0.87
3,C1-C2-C3-C4 -118°; C2-C3-C4-C5 116°; C4-C5-C6-O7 -5°; C5-C6-O7-H19 161°; C5-C6-S8-C9 -54°; hydrogen bond O7-H···O10 2.02 Å,0.91
4,C1-C2-C3-C4 -117°; C2-C3-C4-C5 6°; C4-C5-C6-O7 142°; C5-C6-O7-H19 158°; C5-C6-S8-C9 -51°; hydrogen bond O7-H···O10 2.00 Å,1.00
5,C1-C2-C3-C4 9°; C2-C3-C4-C5 -114°; C4-C5-C6-O7 -3°; C5-C6-O7-H19 162°; C5-C6-S8-C9 -55°; hydrogen bond O7-H···O10 2.02 Å,1.47